Computed bond dissociation enthalpy by substituent (isolated molecules, 298.15 K, machine-learned potential, ±2 kJ/mol)

| substituent | molecule | product | bond dissociation enthalpy (kJ/mol) |
| --- | --- | --- | --- |
| vinyl | C=CCC(C)(C)C(F)(F)F | [CH2]C=C + C[C](C)C(F)(F)F | 307.1 |
| dimethylamino | CN(C)CC(C)(C)C(F)(F)F | [CH2]N(C)C + C[C](C)C(F)(F)F | 326.5 |
| acetyl | CC(=O)CC(C)(C)C(F)(F)F | [CH2]C(C)=O + C[C](C)C(F)(F)F | 342.1 |
| methyl | CCC(C)(C)C(F)(F)F | [CH2]C + C[C](C)C(F)(F)F | 363.6 |
| bromo | CC(C)(CBr)C(F)(F)F | C[C](C)C(F)(F)F + [CH2]Br | 365.0 |

| substituent | molecule | product | bond dissociation enthalpy (kJ/mol) |
| --- | --- | --- | --- |
| mercapto | CN(C)c1cccc2cc(S)[nH]c12 | CN(C)c1cccc2c1[N]C(S)=C2 + [H] | 366.4 |
| amino | CN(C)c1cccc2cc(N)[nH]c12 | CN(C)c1cccc2c1[N]C(N)=C2 + [H] | 349.1 |
| hydroxymethyl | CN(C)c1cccc2cc(CO)[nH]c12 | CN(C)c1cccc2c1[N]C(CO)=C2 + [H] | 374.7 |
| ethyl | CCc1cc2cccc(N(C)C)c2[nH]1 | CCC1=Cc2cccc(N(C)C)c2[N]1 + [H] | 368.8 |
| H | CN(C)c1cccc2cc[nH]c12 | CN(C)c1cccc2c1[N]C=C2 + [H] | 370.2 |